# Calculated reaction enthalpies from bond strengths (gas phase, 298.15 K, bond dissociation enthalpies in kJ/mol, ±3 kJ/mol)

CS(=O)(=O)CNC(=O)c1cccc([N+](=O)[O-])c1 + hydrogen peroxide (OO) → CS(=O)(=O)C(O)NC(=O)c1cccc([N+](=O)[O-])c1 + water (O)
Broken: C-H in CS(=O)(=O)CNC(=O)c1cccc([N+](=O)[O-])c1 390.9, O-O in hydrogen peroxide (OO) 209.5
Formed: C-O in CS(=O)(=O)C(O)NC(=O)c1cccc([N+](=O)[O-])c1 375.3, H-O in water (O) 496.4
ΔH = 600.4 - 871.7 = -271.3 kJ/mol